Computed conformers (isolated molecules, atoms numbered as in the SMILES, hydrogens last, ±0.1 kcal/mol):

**C#CC/C(Cc1ccc(F)cc1)=N\O**

| conformer | shape | relative energy (kcal/mol) |
| --- | --- | --- |
| 1 | C2-C3-C4-C5 43°; C3-C4-C5-C6 64°; C4-C5-C6-C7 69°; C4-N13-O14-H24 178° | 0.00 |
| 2 | C2-C3-C4-C5 48°; C3-C4-C5-C6 63°; C4-C5-C6-C7 -108°; C4-N13-O14-H24 178° | 0.00 |

**C#CC/C(Cc1ccco1)=N/O**

| conformer | shape | relative energy (kcal/mol) |
| --- | --- | --- |
| 1 | C2-C3-C4-C5 -58°; C3-C4-C5-C6 -46°; C4-C5-C6-C7 114°; C4-N11-O12-H21 -179° | 0.00 |
| 2 | C2-C3-C4-C5 -62°; C3-C4-C5-C6 -86°; C4-C5-C6-C7 -106°; C4-N11-O12-H21 178° | 0.25 |
| 3 | C2-C3-C4-C5 54°; C3-C4-C5-C6 -103°; C4-C5-C6-C7 -4°; C4-N11-O12-H21 179° | 1.43 |

**C#CC/C(Cc1ccco1)=N\O**

| conformer | shape | relative energy (kcal/mol) |
| --- | --- | --- |
| 1 | C2-C3-C4-C5 49°; C3-C4-C5-C6 57°; C4-C5-C6-C7 -111°; C4-N11-O12-H21 179° | 0.00 |
| 2 | C2-C3-C4-C5 -9°; C3-C4-C5-C6 -67°; C4-C5-C6-C7 -31°; C4-N11-O12-H21 -179° | 0.22 |

**C#CC/C(Cl)=N/O**

| conformer | shape | relative energy (kcal/mol) |
| --- | --- | --- |
| 1 | C2-C3-C4-Cl5 -63°; C4-N6-O7-H11 180° | 0.00 |
| 2 | C2-C3-C4-Cl5 61°; C4-N6-O7-H11 0° | 1.44 |

**C#CCC/C(=N\O)C(=C)C**

| conformer | shape | relative energy (kcal/mol) |
| --- | --- | --- |
| 1 | C2-C3-C4-C5 -178°; C3-C4-C5-N6 -86°; C5-N6-O7-H16 -178°; C4-C5-C8-C9 -3° | 0.00 |
| 2 | C2-C3-C4-C5 67°; C3-C4-C5-N6 76°; C5-N6-O7-H16 179°; C4-C5-C8-C9 7° | 0.56 |
| 3 | C2-C3-C4-C5 60°; C3-C4-C5-N6 -106°; C5-N6-O7-H16 180°; C4-C5-C8-C9 8° | 1.51 |

**C#CCC/C(=N/O)C1CC1**

| conformer | shape | relative energy (kcal/mol) |
| --- | --- | --- |
| 1 | C2-C3-C4-C5 179°; C3-C4-C5-N6 10°; C5-N6-O7-H16 -180°; C4-C5-C8-C9 53° | 0.00 |
| 2 | C2-C3-C4-C5 -173°; C3-C4-C5-N6 -93°; C5-N6-O7-H16 -180°; C4-C5-C8-C9 -13° | 0.30 |
| 3 | C2-C3-C4-C5 -65°; C3-C4-C5-N6 107°; C5-N6-O7-H16 178°; C4-C5-C8-C9 -72° | 1.58 |
| 4 | C2-C3-C4-C5 67°; C3-C4-C5-N6 98°; C5-N6-O7-H16 -179°; C4-C5-C8-C9 -144° | 2.31 |
| 5 | C2-C3-C4-C5 69°; C3-C4-C5-N6 76°; C5-N6-O7-H16 -179°; C4-C5-C8-C9 19° | 2.44 |